Geometry (computed, gas phase, Å, at the energy minimum):

25
C11H11BrOS
H -3.150 3.294 2.825
Br -1.986 1.333 -1.272
C 1.563 0.980 -1.048
C 0.903 -3.267 0.854
H 2.194 0.452 -1.750
H 0.134 -3.457 -2.438
C 1.099 -1.897 0.960
O 1.117 0.256 0.016
C 1.278 2.275 -1.198
H -1.969 1.870 2.824
H 1.021 -3.891 1.728
H 1.371 -1.435 1.898
H 0.415 -4.903 -0.451
H 1.735 2.798 -2.024
C -2.424 2.696 2.294
C 0.412 -3.024 -1.487
C 0.594 -1.647 -1.394
S 0.236 3.268 -0.205
H -2.561 3.788 0.496
C 0.948 -1.100 -0.167
C -2.104 2.965 1.030
H 0.434 -1.009 -2.250
H -0.724 1.327 0.851
C -1.100 2.165 0.278
C 0.565 -3.837 -0.371
SMILES: C=C[C@@H](Br)S/C=C\Oc1ccccc1

37
C11H15N9O2
H 1.503 1.799 -2.511
N 2.493 -0.273 1.798
C -0.402 -1.500 -1.633
N -1.976 -2.651 -2.361
H -3.727 0.841 -1.047
N 0.245 -0.146 1.270
H 4.257 -2.797 2.803
N -1.878 0.087 -0.306
N -2.620 -1.720 -1.663
H -0.735 0.976 -2.467
H -1.537 2.042 0.180
O -0.155 3.261 1.346
C -0.996 1.253 -0.332
H -3.390 1.117 0.678
C 1.190 -2.254 1.983
C 0.582 2.309 1.348
H 2.173 1.437 1.974
H -2.471 -3.373 -2.850
N 3.557 -0.981 2.205
C 0.336 1.054 0.461
H -0.624 -0.640 1.106
C -1.629 -0.970 -1.177
N 2.220 -2.944 2.389
H -3.843 -0.496 0.098
C 1.316 -0.874 1.670
C -0.542 1.745 -1.722
H 0.600 -1.145 -1.468
N 1.347 0.971 -0.586
H 1.165 2.996 -1.250
H 2.282 1.119 -0.229
C 0.960 1.974 -1.585
H -1.071 2.648 -2.015
H 0.235 -2.757 1.884
N -0.663 -2.567 -2.386
C 3.383 -2.254 2.477
C -3.293 0.409 -0.141
O 1.707 2.304 2.058
SMILES: CN(c1cn[nH]n1)[C@@H]1CCN[C@@]1(Nc1cncnn1)C(=O)O

37
C11H15N9O2
O 0.916 0.408 -2.531
N 4.042 -0.076 2.416
C -2.027 -3.187 -0.072
N -1.890 -0.746 -0.635
H 1.108 2.596 -0.369
O 1.120 -1.291 -1.097
H -2.138 -0.130 -2.614
N -1.739 -3.900 1.015
C 2.115 0.537 1.189
N 0.751 0.508 1.041
H -1.088 3.750 -0.952
C -2.021 -1.049 -2.052
H -1.155 -1.588 -2.441
C -2.005 1.768 -0.762
C -1.373 0.515 -0.162
N 4.155 1.306 0.478
H -2.070 1.712 -1.847
H -2.422 -3.655 -0.953
N 0.265 2.156 -0.714
H 2.165 -0.709 2.974
C 4.695 0.661 1.490
H 0.701 1.352 -2.371
C 0.178 0.771 -0.268
H 0.292 -0.267 1.508
N 2.824 1.241 0.319
C 0.817 -0.152 -1.328
C -1.713 -1.837 0.185
H 5.768 0.732 1.582
C -0.990 2.831 -0.379
H -1.583 0.537 0.908
H -0.968 -3.262 2.780
H -1.066 3.070 0.687
H -3.000 1.941 -0.359
H -2.915 -1.650 -2.211
C 2.745 -0.133 2.263
N -1.274 -3.010 1.859
N -1.221 -1.748 1.424
SMILES: CN(c1cn[nH]n1)[C@@H]1CCN[C@]1(Nc1cncnn1)C(=O)O